# Geometry of C#C[C@@H]1CCCC[C@@H](O[C@@]2([C@H](CO)C(F)(F)F)CCCS2)C1, C16H23F3O2S, computed (gas phase, Å, at the energy minimum)

45
C16H23F3O2S
H -1.707 -2.358 -0.612
H -0.157 3.652 -2.834
H -0.004 -1.416 2.648
C 0.244 -2.714 0.249
F -1.465 1.879 -1.145
H -1.311 -4.040 -0.345
H -1.772 -0.233 0.523
H -2.719 -1.734 2.969
H 0.331 1.774 0.626
C 1.058 2.153 -3.070
H 2.780 2.397 1.335
C 1.218 1.707 -0.001
H 0.311 0.217 2.113
H 0.489 0.105 -3.015
C -1.239 -3.045 0.098
C -2.543 -1.698 1.893
C -1.990 -3.049 1.432
H 2.135 2.040 -2.970
C 2.503 1.496 0.789
H -3.514 -1.520 1.428
H 0.815 2.099 -4.131
H 0.666 -3.346 1.036
H 3.897 2.012 -0.789
C -1.116 1.192 -2.237
H 1.292 2.642 -0.553
H 0.776 -2.954 -0.674
S 2.760 -0.032 -1.373
C 3.567 1.132 -0.237
C -2.484 1.625 2.992
H -2.828 -3.746 1.378
C 1.043 0.559 -1.014
H 2.398 0.687 1.512
C -2.116 0.676 2.343
C 0.390 0.970 -2.355
C 0.570 -1.267 0.581
F -1.567 1.908 -3.295
O 0.230 -0.508 -0.585
F -1.818 0.060 -2.240
C -0.151 -0.723 1.815
H -1.320 -3.450 2.198
O 0.732 3.429 -2.551
H 1.649 -1.201 0.736
H -2.814 2.461 3.555
H 4.435 0.643 0.201
C -1.654 -0.483 1.578

Rotational constants (GHz): 0.344, 0.220, 0.191